Conformers, computed (gas phase, atoms numbered as in the SMILES, hydrogens last, ±0.4 kJ/mol):

C(=N\[C@H]1CS[C@H]2CCC[C@@H]12)/c1cc2cncnc2c2cnncc12

conformer,shape,relative energy (kJ/mol)
1,C1-N2-C3-C4 118°; N2-C1-C11-C12 178°,0.00
2,C1-N2-C3-C4 120°; N2-C1-C11-C12 177°,2.21
3,C1-N2-C3-C4 120°; N2-C1-C11-C12 11°,3.87
4,C1-N2-C3-C4 123°; N2-C1-C11-C12 0°,3.91

CC#CC[C@](N)(C#N)CCl

conformer,shape,relative energy (kJ/mol)
1,C3-C4-C5-N6 60°; C4-C5-N6-H16 -59°; C4-C5-C9-Cl10 -179°,0.00
2,C3-C4-C5-N6 59°; C4-C5-N6-H16 -51°; C4-C5-C9-Cl10 63°,1.69
3,C3-C4-C5-N6 -61°; C4-C5-N6-H16 175°; C4-C5-C9-Cl10 -178°,3.88
4,C3-C4-C5-N6 180°; C4-C5-N6-H16 -173°; C4-C5-C9-Cl10 -63°,4.22
5,C3-C4-C5-N6 56°; C4-C5-N6-H16 66°; C4-C5-C9-Cl10 -64°,4.38

FC(F)(F)O[C@H]1CCCSC1

conformer,shape,relative energy (kJ/mol)
1,F1-C2-O5-C6 57°; C2-O5-C6-C7 134°; O5 on C6 equatorial,0.00
2,F1-C2-O5-C6 40°; C2-O5-C6-C7 68°; O5 on C6 equatorial,5.23
3,F1-C2-O5-C6 -46°; C2-O5-C6-C7 -44°; O5 on C6 equatorial,12.28
4,F1-C2-O5-C6 57°; C2-O5-C6-C7 138°,22.59
5,F1-C2-O5-C6 57°; C2-O5-C6-C7 139°,25.66

C=C(C)C(=O)CC(=O)CO

conformer,shape,relative energy (kJ/mol)
1,C1-C2-C4-O5 171°; C2-C4-C6-C7 85°; C4-C6-C7-O8 -99°; C6-C7-C9-O10 -175°; C7-C9-O10-H20 -5°; hydrogen bond O10-H···O8 2.05 Å,0.00
2,C1-C2-C4-O5 -163°; C2-C4-C6-C7 -97°; C4-C6-C7-O8 108°; C6-C7-C9-O10 -18°; C7-C9-O10-H20 67°; hydrogen bond O10-H···O5 1.98 Å,0.38
3,C1-C2-C4-O5 -174°; C2-C4-C6-C7 157°; C4-C6-C7-O8 -106°; C6-C7-C9-O10 -6°; C7-C9-O10-H20 -67°; hydrogen bond O10-H···O5 2.05 Å,3.50

N#C[C@]1(CO)[C@H]2[C@@H]1CCC[C@H]2S

conformer,shape,relative energy (kJ/mol)
1,C2-C3-C4-O5 -64°; C3-C4-O5-H15 -47°; C10-C11-S12-H25 57°,0.00
2,C2-C3-C4-O5 177°; C3-C4-O5-H15 175°; C10-C11-S12-H25 59°,4.33
3,C2-C3-C4-O5 63°; C3-C4-O5-H15 -67°; C10-C11-S12-H25 -60°,6.49
4,C2-C3-C4-O5 -62°; C3-C4-O5-H15 -37°; C10-C11-S12-H25 -156°,8.87
5,C2-C3-C4-O5 179°; C3-C4-O5-H15 91°; C10-C11-S12-H25 -60°,11.16

C=Cc1nccnc1NC(=O)[C@H]1C[C@H]2NCCC[C@H]2S1

conformer,shape,relative energy (kJ/mol)
1,C1-C2-C3-N4 3°; N7-C8-N9-C10 -119°; C8-N9-C10-O11 -17°; N9-C10-C12-C13 -121°; C13 on C14 equatorial; S20 on C19 axial,0.00
2,C1-C2-C3-N4 -10°; N7-C8-N9-C10 126°; C8-N9-C10-O11 5°; N9-C10-C12-C13 162°; C13 on C14 equatorial; S20 on C19 axial; hydrogen bond N15-H···O11 2.06 Å,2.30
3,C1-C2-C3-N4 7°; N7-C8-N9-C10 -123°; C8-N9-C10-O11 -17°; N9-C10-C12-C13 160°; C13 on C14 equatorial; S20 on C19 axial; hydrogen bond N15-H···O11 2.09 Å,5.89
4,C1-C2-C3-N4 160°; N7-C8-N9-C10 -38°; C8-N9-C10-O11 -11°; N9-C10-C12-C13 -56°; C13 on C14 equatorial; S20 on C19 axial; hydrogen bond N9-H···N15 1.98 Å,5.95
5,C1-C2-C3-N4 -19°; N7-C8-N9-C10 -43°; C8-N9-C10-O11 -176°; N9-C10-C12-C13 176°; C13 on C14 equatorial; S20 on C19 axial; hydrogen bond N15-H···O11 2.13 Å,9.35